**Computed bond dissociation enthalpies (isolated molecules, 298.15 K, ±0.5 kcal/mol)**

C=CCc1cccc(CCl)c1:

bond: radicals formed; bond dissociation enthalpy (kcal/mol)
C-Cl: [CH2]c1cccc(CC=C)c1 + [Cl]; 71.7
C-H: C=C[CH]c1cccc(CCl)c1 + [H]; 81.7
C-H: C=CCc1cccc([CH]Cl)c1 + [H]; 86.6
C-C: [CH]=C + [CH2]c1cccc(CCl)c1; 88.5
C-C: [CH2]C=C + ClCc1c[c]ccc1; 88.5
C-C: C=CCc1c[c]ccc1 + [CH2]Cl; 100.7
C-H: C=[C]Cc1cccc(CCl)c1 + [H]; 107.8
C-H: [CH]=CCc1cccc(CCl)c1 + [H]; 111.5
C-H: C=CCc1c[c]cc(CCl)c1 + [H]; 112.8
C-H: C=CCc1[c]ccc(CCl)c1 + [H]; 113.0
C-H: C=CCc1[c]c(CCl)ccc1 + [H]; 113.2
C-H: C=CCc1cc[c]c(CCl)c1 + [H]; 113.3

CS(=O)(=O)c1cc(C#N)n[nH]1:

C-S: [CH3] + N#Cc1cc([S](=O)=O)[nH]n1; 74.2
C-S: C[S](=O)=O + N#Cc1c[c][nH]n1; 86.0
C-H: [CH2]S(=O)(=O)c1cc(C#N)n[nH]1 + [H]; 104.4
N-H: CS(=O)(=O)C1=CC(C#N)=N[N]1 + [H]; 111.6
C-H: CS(=O)(=O)c1[c]c(C#N)n[nH]1 + [H]; 123.1
C-C: CS(=O)(=O)c1c[c]n[nH]1 + [C]#N; 135.5

CC(=CO)C1CC1:

O-H: CC(=C[O])C1CC1 + [H]; 78.1
C-H: [CH2]C(=CO)C1CC1 + [H]; 86.7
C-H: CC(=CO)[C]1CC1 + [H]; 93.7
C-C: [CH3] + OC=[C]C1CC1; 99.6
C-H: CC(=CO)C1[CH]C1 + [H]; 108.9
C-O: [CH]=C(C)C1CC1 + [OH]; 109.9
C-C: C[C]=CO + [CH]1CC1; 110.0
C-H: CC(=[C]O)C1CC1 + [H]; 110.3

O=C1OC(S)CC1S:

C-S: O=C1[CH]CC(S)O1 + [SH]; 68.0
C-S: O=C1O[CH]CC1S + [SH]; 73.1
C-H: O=C1OC(S)C[C]1S + [H]; 83.6
S-H: O=C1OC([S])CC1S + [H]; 87.3
S-H: O=C1OC(S)CC1[S] + [H]; 88.9
C-H: O=C1O[C](S)CC1S + [H]; 94.3
C-H: O=C1OC(S)[CH]C1S + [H]; 97.7

CC(C)CNC(=O)NCBr:

C-Br: [CH2]NC(=O)NCC(C)C + [Br]; 66.8
C-C: C[CH]C + [CH2]NC(=O)NCBr; 83.7
C-C: [CH3] + C[CH]CNC(=O)NCBr; 89.5
C-N: CC(C)CNC([NH])=O + [CH2]Br; 91.8
C-N: [CH2]C(C)C + [NH]C(=O)NCBr; 93.7
C-N: CC(C)CN[C]=O + [NH]CBr; 95.3
C-H: CC(C)[CH]NC(=O)NCBr + [H]; 95.5
C-H: CC(C)CNC(=O)N[CH]Br + [H]; 96.5
C-N: CC(C)C[NH] + O=[C]NCBr; 97.2
C-H: C[C](C)CNC(=O)NCBr + [H]; 97.9
C-H: [CH2]C(C)CNC(=O)NCBr + [H]; 101.7
N-H: CC(C)C[N]C(=O)NCBr + [H]; 103.9
N-H: CC(C)CNC(=O)[N]CBr + [H]; 104.2

C=CC=C(C(=O)C(C)C)S(C)=O:

C-S: C=CC=C([S]=O)C(=O)C(C)C + [CH3]; 51.1
C-S: C=CC=[C]C(=O)C(C)C + C[S]=O; 62.5
C-C: C=CC=C([C]=O)S(C)=O + C[CH]C; 79.3
C-C: C=CC=C(C(=O)[CH]C)S(C)=O + [CH3]; 79.4
C-H: C=CC=C(C(=O)[C](C)C)S(C)=O + [H]; 87.7
C-C: C=CC=[C]S(C)=O + CC(C)[C]=O; 92.2
C-H: C=[C]C=C(C(=O)C(C)C)S(C)=O + [H]; 95.7
C-H: C=C[C]=C(C(=O)C(C)C)S(C)=O + [H]; 98.5
C-H: [CH2]C(C)C(=O)C(=CC=C)S(C)=O + [H]; 102.1
C-H: [CH2]S(=O)C(=CC=C)C(=O)C(C)C + [H]; 102.1
C-H: [CH]=CC=C(C(=O)C(C)C)S(C)=O + [H]; 112.0
C-C: [CH]=C + [CH]=C(C(=O)C(C)C)S(C)=O; 112.6